Calculated bonds broken and formed (gas phase, 298.15 K, bond dissociation enthalpies in kJ/mol, from a machine-learned potential, ±2 kJ/mol)

NCOc1cccc(Br)c1 + [H][H] (hydrogen) → CN (methylamine) + Oc1cccc(Br)c1; broken C-O in NCOc1cccc(Br)c1 277, H-H in [H][H] (hydrogen) 435; formed C-H in CN (methylamine) 388, O-H in Oc1cccc(Br)c1 370; ΔH 712 - 758 = -46 kJ/mol